Calculated reaction thermochemistry (isolated molecules, 298.15 K, ±0.4 to 1.1 kcal/mol)

| reaction | type | heat of reaction (kcal/mol) | Gibbs energy of reaction (kcal/mol) |
| --- | --- | --- | --- |
| C=Cc1[nH]ccc1C(CO)C(N)=O + [H][H] (hydrogen) → CCc1[nH]ccc1C(CO)C(N)=O | hydrogenation of the C=C bond | -27.1 | -18.6 |
| C=C(C)CN + Cl (hydrogen chloride) → CC(C)(Cl)CN | addition of hydrogen chloride to the C=C bond | -18.7 | -7.5 |
| Nc1cccc(C(=O)NCC(=O)O)c1 → CNC(=O)c1cccc(N)c1 + O=C=O (carbon dioxide) | loss of carbon dioxide | -5.6 | -16.7 |
| COC(=O)c1nccc(CO)n1 + O (water) → CO (methanol) + O=C(O)c1nccc(CO)n1 | hydrolysis of the C(=O)-O bond | 3.0 | 2.0 |
| O=C(Nc1ccc2cnccc2c1)n1ccnc1 + O[N+](=O)[O-] (nitric acid) → O=C(Nc1cc2ccncc2cc1[N+](=O)[O-])n1ccnc1 + O (water) | nitration of the aromatic ring with nitric acid | -29.1 | -27.2 |
| C=CC1CCCCC1S + ClCl (chlorine) → C=CC1C(S)CCCC1Cl + Cl (hydrogen chloride) | chlorination of a saturated carbon | -30.9 | -30.2 |
| SC1C=CCC=C1 + BrBr (bromine) → SC1C=CCC(Br)C1Br | addition of bromine to the C=C bond | -26.9 | -15.0 |
| CP(C)C1C=CC1 + Br (hydrogen bromide) → CP(C)C1CC(Br)C1 | addition of hydrogen bromide to the C=C bond | -22.0 | -11.1 |
| C#CCC=COC(C=C)OC(C)=O + [H][H] (hydrogen) → C#CCC=COC(CC)OC(C)=O | hydrogenation of the C=C bond | -32.9 | -24.6 |
| O=C(NCC(F)(F)F)c1cccc(O)c1 + ClCl (chlorine) → O=C(NCC(F)(F)F)c1cccc(O)c1Cl + Cl (hydrogen chloride) | chlorination of the aromatic ring | -27.2 | -26.2 |
| C#CC1CCC=C1C(=O)O + Br (hydrogen bromide) → C#CC1CCCC1(Br)C(=O)O | addition of hydrogen bromide to the C=C bond | -11.5 | -0.4 |